**Computed conformers (gas phase, atoms numbered as in the SMILES, hydrogens last, ±0.4 kJ/mol)**

C[C@]12CC[C@@H](C=O)[C@@H]1CCO2

conformer	shape	relative energy (kJ/mol)
1	C4-C5-C6-O7 -126°	0.00
2	C4-C5-C6-O7 119°	2.05

C[C@]12CC[C@H](CCOCCC3CCCCC3)S[C@]1(C)CN2

conformer	shape	relative energy (kJ/mol)
1	C4-C5-C6-C7 172°; C5-C6-C7-O8 -56°; C6-C7-O8-C9 178°; C7-O8-C9-C10 -170°; O8-C9-C10-C11 62°; C1 on C2 axial; N21 on C2 equatorial; C6 on C5 equatorial; C19 on C18 axial; C20 on C18 equatorial; C10 on C11 equatorial	0.00
2	C4-C5-C6-C7 170°; C5-C6-C7-O8 -60°; C6-C7-O8-C9 177°; C7-O8-C9-C10 -179°; O8-C9-C10-C11 81°; C1 on C2 axial; N21 on C2 equatorial; C6 on C5 equatorial; C19 on C18 axial; C20 on C18 equatorial; C10 on C11 equatorial	1.82
3	C4-C5-C6-C7 -75°; C5-C6-C7-O8 71°; C6-C7-O8-C9 180°; C7-O8-C9-C10 -169°; O8-C9-C10-C11 -72°; C1 on C2 axial; N21 on C2 equatorial; C6 on C5 equatorial; C19 on C18 axial; C20 on C18 equatorial; C10 on C11 equatorial	12.13
4	C4-C5-C6-C7 170°; C5-C6-C7-O8 180°; C6-C7-O8-C9 73°; C7-O8-C9-C10 172°; O8-C9-C10-C11 -60°; C1 on C2 axial; N21 on C2 equatorial; C6 on C5 equatorial; C19 on C18 axial; C20 on C18 equatorial; C10 on C11 equatorial	15.05
5	C4-C5-C6-C7 70°; C5-C6-C7-O8 -67°; C6-C7-O8-C9 -74°; C7-O8-C9-C10 177°; O8-C9-C10-C11 -174°; C1 on C2 axial; N21 on C2 equatorial; C6 on C5 equatorial; C19 on C18 axial; C20 on C18 equatorial; C10 on C11 equatorial	17.41

C[C@]12CC[C@@H](CCOCCC3CCCCC3)S[C@@]1(C)CN2

conformer	shape	relative energy (kJ/mol)
1	C4-C5-C6-C7 -168°; C5-C6-C7-O8 56°; C6-C7-O8-C9 78°; C7-O8-C9-C10 178°; O8-C9-C10-C11 -77°	0.00
2	C4-C5-C6-C7 -63°; C5-C6-C7-O8 -50°; C6-C7-O8-C9 -69°; C7-O8-C9-C10 -171°; O8-C9-C10-C11 -65°	2.31
3	C4-C5-C6-C7 -169°; C5-C6-C7-O8 174°; C6-C7-O8-C9 179°; C7-O8-C9-C10 79°; O8-C9-C10-C11 174°	2.39
4	C4-C5-C6-C7 -57°; C5-C6-C7-O8 -60°; C6-C7-O8-C9 150°; C7-O8-C9-C10 78°; O8-C9-C10-C11 -78°	5.47
5	C4-C5-C6-C7 72°; C5-C6-C7-O8 -175°; C6-C7-O8-C9 -178°; C7-O8-C9-C10 -179°; O8-C9-C10-C11 77°	5.99

C[C@]12CC[C@H](CN)[C@H](CCO)[C@]1(C#N)SCNC2

conformer	shape	relative energy (kJ/mol)
1	C4-C5-C6-N7 178°; C5-C6-N7-H29 -61°; C5-C8-C9-C10 84°; C8-C9-C10-O11 39°; C9-C10-O11-H36 -81°; C1 on C2 axial; C18 on C2 equatorial; C6 on C5 equatorial; C9 on C8 axial; C13 on C12 axial; S15 on C12 equatorial; C1 on C2 axial; C3 on C2 equatorial; C8 on C12 equatorial; C13 on C12 axial; hydrogen bond O11-H···N7 2.04 Å	0.00
2	C4-C5-C6-N7 172°; C5-C6-N7-H29 -180°; C5-C8-C9-C10 103°; C8-C9-C10-O11 -177°; C9-C10-O11-H36 -179°; C1 on C2 axial; C18 on C2 equatorial; C6 on C5 equatorial; C9 on C8 axial; C13 on C12 axial; S15 on C12 equatorial; C1 on C2 axial; C3 on C2 equatorial; C8 on C12 equatorial; C13 on C12 axial	7.96
3	C4-C5-C6-N7 63°; C5-C6-N7-H29 55°; C5-C8-C9-C10 103°; C8-C9-C10-O11 -178°; C9-C10-O11-H36 -178°; C1 on C2 axial; C18 on C2 equatorial; C6 on C5 equatorial; C9 on C8 axial; C13 on C12 axial; S15 on C12 equatorial; C1 on C2 axial; C3 on C2 equatorial; C8 on C12 equatorial; C13 on C12 axial	14.07
4	C4-C5-C6-N7 -59°; C5-C6-N7-H29 171°; C5-C8-C9-C10 108°; C8-C9-C10-O11 -59°; C9-C10-O11-H36 -39°; C1 on C2 axial; C18 on C2 equatorial; C6 on C5 equatorial; C9 on C8 axial; C13 on C12 axial; S15 on C12 equatorial; C1 on C2 axial; C3 on C2 equatorial; C8 on C12 equatorial; C13 on C12 axial; hydrogen bond O11-H···N7 1.92 Å	15.66
5	C4-C5-C6-N7 174°; C5-C6-N7-H29 -60°; C5-C8-C9-C10 104°; C8-C9-C10-O11 62°; C9-C10-O11-H36 57°; C1 on C2 axial; C18 on C2 equatorial; C6 on C5 equatorial; C9 on C8 axial; C13 on C12 axial; S15 on C12 equatorial; C1 on C2 axial; C3 on C2 equatorial; C8 on C12 equatorial; C13 on C12 axial	20.51

C[C@]12CC[C@H](CN)[C@H](CCO)[C@@]1(C#N)SCNC2

conformer	shape	relative energy (kJ/mol)
1	C4-C5-C6-N7 -177°; C5-C6-N7-H29 92°; C5-C8-C9-C10 54°; C8-C9-C10-O11 -72°; C9-C10-O11-H36 -18°; C1 on C2 equatorial; C18 on C2 axial; C6 on C5 axial; C9 on C8 equatorial; C13 on C12 axial; S15 on C12 equatorial; C1 on C2 axial; C3 on C2 equatorial; C8 on C12 axial; C13 on C12 equatorial; hydrogen bond O11-H···N7 1.87 Å	0.00
2	C4-C5-C6-N7 98°; C5-C6-N7-H29 180°; C5-C8-C9-C10 49°; C8-C9-C10-O11 -93°; C9-C10-O11-H36 69°; C1 on C2 equatorial; C18 on C2 axial; C6 on C5 axial; C9 on C8 equatorial; C13 on C12 axial; S15 on C12 equatorial; C1 on C2 axial; C3 on C2 equatorial; C8 on C12 axial; C13 on C12 equatorial; hydrogen bond O11-H···N7 1.98 Å	3.58
3	C4-C5-C6-N7 78°; C5-C6-N7-H29 175°; C5-C8-C9-C10 128°; C8-C9-C10-O11 -56°; C9-C10-O11-H36 -65°; C1 on C2 equatorial; C18 on C2 axial; C6 on C5 axial; C9 on C8 equatorial; C13 on C12 axial; S15 on C12 equatorial; C1 on C2 axial; C3 on C2 equatorial; C8 on C12 axial; C13 on C12 equatorial	10.28
4	C4-C5-C6-N7 63°; C5-C6-N7-H29 -171°; C5-C8-C9-C10 107°; C8-C9-C10-O11 -177°; C9-C10-O11-H36 -67°	12.37
5	C4-C5-C6-N7 82°; C5-C6-N7-H29 -63°; C5-C8-C9-C10 55°; C8-C9-C10-O11 -77°; C9-C10-O11-H36 -69°; C1 on C2 equatorial; C18 on C2 axial; C6 on C5 axial; C9 on C8 equatorial; C13 on C12 axial; S15 on C12 equatorial; C1 on C2 axial; C3 on C2 equatorial; C8 on C12 axial; C13 on C12 equatorial	12.39

C[C@]12CC[C@H](CN)[C@@H](CCO)[C@@]1(C#N)SCNC2

conformer	shape	relative energy (kJ/mol)
1	C4-C5-C6-N7 -71°; C5-C6-N7-H29 -178°; C5-C8-C9-C10 -82°; C8-C9-C10-O11 -41°; C9-C10-O11-H36 80°; C1 on C2 axial; C18 on C2 equatorial; C6 on C5 equatorial; C9 on C8 equatorial; C13 on C12 equatorial; S15 on C12 axial; C1 on C2 equatorial; C3 on C2 axial; C8 on C12 equatorial; C13 on C12 axial; hydrogen bond O11-H···N7 2.02 Å	0.00
2	C4-C5-C6-N7 -64°; C5-C6-N7-H29 65°; C5-C8-C9-C10 -101°; C8-C9-C10-O11 -51°; C9-C10-O11-H36 -54°; C1 on C2 axial; C18 on C2 equatorial; C6 on C5 equatorial; C9 on C8 equatorial; C13 on C12 equatorial; S15 on C12 axial; C1 on C2 equatorial; C3 on C2 axial; C8 on C12 equatorial; C13 on C12 axial	4.36
3	C4-C5-C6-N7 61°; C5-C6-N7-H29 -175°; C5-C8-C9-C10 -106°; C8-C9-C10-O11 177°; C9-C10-O11-H36 64°; C1 on C2 axial; C18 on C2 equatorial; C6 on C5 equatorial; C9 on C8 equatorial; C13 on C12 equatorial; S15 on C12 axial; C1 on C2 equatorial; C3 on C2 axial; C8 on C12 equatorial; C13 on C12 axial	12.61
4	C4-C5-C6-N7 -61°; C5-C6-N7-H29 64°; C5-C8-C9-C10 -101°; C8-C9-C10-O11 178°; C9-C10-O11-H36 177°; C1 on C2 axial; C18 on C2 equatorial; C6 on C5 equatorial; C9 on C8 equatorial; C13 on C12 equatorial; S15 on C12 axial; C1 on C2 equatorial; C3 on C2 axial; C8 on C12 equatorial; C13 on C12 axial	16.00
5	C4-C5-C6-N7 -73°; C5-C6-N7-H29 70°; C5-C8-C9-C10 178°; C8-C9-C10-O11 172°; C9-C10-O11-H36 -65°; C1 on C2 axial; C18 on C2 equatorial; C6 on C5 equatorial; C9 on C8 equatorial; C13 on C12 equatorial; S15 on C12 axial; C1 on C2 equatorial; C3 on C2 axial; C8 on C12 equatorial; C13 on C12 axial	17.10